Conformers, calculated (isolated molecules, atoms numbered as in the SMILES, hydrogens last, ±0.004 eV):

OB(O)[C@H]1CCCC[C@@H]2CC[C@]21Cc1ccccn1

| conformer | shape | energy above the lowest (eV) |
| --- | --- | --- |
| 1 | H20-O1-B2-O3 -177°; O1-B2-O3-H21 0°; O1-B2-C4-C5 -24°; C11-C12-C13-C14 74°; C12-C13-C14-C15 -8° | 0.000 |
| 2 | H20-O1-B2-O3 -2°; O1-B2-O3-H21 -1°; O1-B2-C4-C5 137°; C11-C12-C13-C14 74°; C12-C13-C14-C15 -94° | 0.110 |

OB(O)[C@H]1CCCC[C@@H]2CC[C@@]21Cc1ccccn1

| conformer | shape | energy above the lowest (eV) |
| --- | --- | --- |
| 1 | H20-O1-B2-O3 176°; O1-B2-O3-H21 -1°; O1-B2-C4-C5 -57°; C11-C12-C13-C14 170°; C12-C13-C14-C15 -90°; hydrogen bond O1-H···N19 1.81 Å | 0.000 |
| 2 | H20-O1-B2-O3 0°; O1-B2-O3-H21 176°; O1-B2-C4-C5 124°; C11-C12-C13-C14 169°; C12-C13-C14-C15 -96°; hydrogen bond O3-H···N19 1.86 Å | 0.070 |
| 3 | H20-O1-B2-O3 -179°; O1-B2-O3-H21 -3°; O1-B2-C4-C5 14°; C11-C12-C13-C14 -74°; C12-C13-C14-C15 -94° | 0.276 |
| 4 | H20-O1-B2-O3 179°; O1-B2-O3-H21 -179°; O1-B2-C4-C5 -10°; C11-C12-C13-C14 49°; C12-C13-C14-C15 -93° | 0.300 |
| 5 | H20-O1-B2-O3 -7°; O1-B2-O3-H21 3°; O1-B2-C4-C5 -168°; C11-C12-C13-C14 -75°; C12-C13-C14-C15 97° | 0.349 |

CC(=O)O[SiH2]OCCO

| conformer | shape | energy above the lowest (eV) |
| --- | --- | --- |
| 1 | C1-C2-O4-Si5 -180°; C2-O4-Si5-O6 -66°; O4-Si5-O6-C7 139°; Si5-O6-C7-C8 -98°; O6-C7-C8-O9 71°; hydrogen bond O9-H···O3 1.90 Å | 0.000 |
| 2 | C1-C2-O4-Si5 -179°; C2-O4-Si5-O6 -69°; O4-Si5-O6-C7 86°; Si5-O6-C7-C8 -121°; O6-C7-C8-O9 64°; hydrogen bond O9-H···O3 2.08 Å | 0.018 |
| 3 | C1-C2-O4-Si5 174°; C2-O4-Si5-O6 68°; O4-Si5-O6-C7 -94°; Si5-O6-C7-C8 163°; O6-C7-C8-O9 59° | 0.040 |
| 4 | C1-C2-O4-Si5 -173°; C2-O4-Si5-O6 -58°; O4-Si5-O6-C7 -62°; Si5-O6-C7-C8 83°; O6-C7-C8-O9 57°; hydrogen bond O9-H···O3 2.20 Å | 0.054 |
| 5 | C1-C2-O4-Si5 179°; C2-O4-Si5-O6 178°; O4-Si5-O6-C7 65°; Si5-O6-C7-C8 171°; O6-C7-C8-O9 -61° | 0.088 |

C[S@](=O)COCC=O

| conformer | shape | energy above the lowest (eV) |
| --- | --- | --- |
| 1 | C1-S2-C4-O5 55°; S2-C4-O5-C6 86°; C4-O5-C6-C7 73°; O5-C6-C7-O8 -6° | 0.000 |
| 2 | C1-S2-C4-O5 55°; S2-C4-O5-C6 72°; C4-O5-C6-C7 -112°; O5-C6-C7-O8 -10° | 0.021 |
| 3 | C1-S2-C4-O5 -179°; S2-C4-O5-C6 -83°; C4-O5-C6-C7 -72°; O5-C6-C7-O8 5° | 0.029 |
| 4 | C1-S2-C4-O5 62°; S2-C4-O5-C6 81°; C4-O5-C6-C7 -112°; O5-C6-C7-O8 -177° | 0.045 |

CC(=O)[C@]1(C#N)CCN1

| conformer | shape | energy above the lowest (eV) |
| --- | --- | --- |
| 1 | C1-C2-C4-C5 45° | 0.000 |
| 2 | C1-C2-C4-C5 -67° | 0.055 |
| 3 | C1-C2-C4-C5 63° | 0.140 |

C=C(C)[C@H]1[C@@H]2[C@H](CCO)[C@H]12

| conformer | shape | energy above the lowest (eV) |
| --- | --- | --- |
| 1 | C1-C2-C4-C5 -37°; C5-C6-C7-C8 69°; C6-C7-C8-O9 -70°; C7-C8-O9-H23 48° | 0.000 |
| 2 | C1-C2-C4-C5 -82°; C5-C6-C7-C8 67°; C6-C7-C8-O9 -71°; C7-C8-O9-H23 50° | 0.013 |
| 3 | C1-C2-C4-C5 -83°; C5-C6-C7-C8 -140°; C6-C7-C8-O9 -59°; C7-C8-O9-H23 71° | 0.065 |
| 4 | C1-C2-C4-C5 12°; C5-C6-C7-C8 -151°; C6-C7-C8-O9 -176°; C7-C8-O9-H23 -61° | 0.081 |